**Isomers (computed, gas phase, 298.15 K)**

C9H19NO2S (±0.6 kcal/mol):

{"isomer": "CC(C)N1CCC(S(C)(=O)=O)CC1", "relative_enthalpy_kcal_per_mol": 0.0}
{"isomer": "CN(C)[C@@H]1CCC[C@@H](S(C)(=O)=O)C1", "relative_enthalpy_kcal_per_mol": 2.6}
{"isomer": "CN(C)[C@@H]1CCCC[C@H]1S(C)(=O)=O", "relative_enthalpy_kcal_per_mol": 3.1}
{"isomer": "CN(C)[C@H]1CC[C@H](S(C)(=O)=O)CC1", "relative_enthalpy_kcal_per_mol": 3.9}
{"isomer": "CC(C)(C)CS(=O)(=O)NCC1CC1", "relative_enthalpy_kcal_per_mol": 13.0}
{"isomer": "CO/C(C[S@@](C)=O)=N/CC(C)(C)C", "relative_enthalpy_kcal_per_mol": 17.2}

C9H15NO2S (±0.2 kcal/mol):

{"isomer": "COC(=O)[C@@H]1CN(C)C[C@@H]2SC[C@@H]21", "relative_enthalpy_kcal_per_mol": 0.0}
{"isomer": "COC(=O)[C@@H]1CN(C)C[C@H]2SC[C@H]21", "relative_enthalpy_kcal_per_mol": 0.3}
{"isomer": "COC(=O)[C@@H]1CN(C)C[C@@H]2SC[C@H]21", "relative_enthalpy_kcal_per_mol": 5.8}
{"isomer": "COC(=O)[C@@H]1CN(C)C[C@H]2SC[C@@H]21", "relative_enthalpy_kcal_per_mol": 6.5}

C6H12N2O (±0.19 kcal/mol):

{"isomer": "C1C[C@@H]2NCO[C@@H]2CN1", "relative_enthalpy_kcal_per_mol": 0.0}
{"isomer": "C1C[C@@H]2NCO[C@H]2CN1", "relative_enthalpy_kcal_per_mol": 3.6}

C16H31N3O3 (±0.3 kcal/mol):

{"isomer": "CO[C@@]1(CO)OC[C@H]2[C@@H]3NCN[C@@H]3N[C@H]2C[C@H](C)[C@H]1C(C)C", "relative_enthalpy_kcal_per_mol": 0.0}
{"isomer": "CO[C@@]1(CO)OC[C@@H]2[C@H]3NCN[C@H]3N[C@H]2C[C@H](C)[C@@H]1C(C)C", "relative_enthalpy_kcal_per_mol": 3.0}
{"isomer": "CO[C@@]1(CO)OC[C@@H]2[C@H]3NCN[C@@H]3N[C@@H]2C[C@@H](C)[C@@H]1C(C)C", "relative_enthalpy_kcal_per_mol": 16.7}
{"isomer": "CO[C@@]1(CO)OC[C@@H]2[C@H]3NCN[C@@H]3N[C@H]2C[C@H](C)[C@H]1C(C)C", "relative_enthalpy_kcal_per_mol": 17.2}

C5H2F3NO3 (±0.5 kcal/mol):

{"isomer": "N#CCC(=O)C(=O)OC(F)(F)F", "relative_enthalpy_kcal_per_mol": 0.0}
{"isomer": "N#CC(=O)CC(=O)OC(F)(F)F", "relative_enthalpy_kcal_per_mol": 0.2}
{"isomer": "O=[N+]([O-])c1cocc1C(F)(F)F", "relative_enthalpy_kcal_per_mol": 70.8}
{"isomer": "O=[N+]([O-])c1ccc(C(F)(F)F)o1", "relative_enthalpy_kcal_per_mol": 72.1}

C11H10N6O3S (±0.9 kcal/mol):

{"isomer": "CS(=O)(=O)c1nc2cc(NC(=O)n3ccnn3)ccc2[nH]1", "relative_enthalpy_kcal_per_mol": 0.0}
{"isomer": "OC(O)(c1cncc(CSc2ncn[nH]2)c1)c1conn1", "relative_enthalpy_kcal_per_mol": 36.3}
{"isomer": "N#Cc1cccc(/C=N/c2[nH]nnc2OCS(N)(=O)=O)c1", "relative_enthalpy_kcal_per_mol": 36.8}

C14H14N4O3 (±0.3 kcal/mol):

{"isomer": "CC[C@@H](C(C)=O)C(=O)/C(=N\\c1nnco1)c1cccnc1", "relative_enthalpy_kcal_per_mol": 0.0}
{"isomer": "CC[C@@H](C(C)=O)C(=O)/C(=N/c1nnco1)c1cccnc1", "relative_enthalpy_kcal_per_mol": 3.0}

C14H22F2S2 (±0.3 kcal/mol):

{"isomer": "C[C@@H]([C@H]1CCSC1)[C@@]12CCC[C@@H]1C[C@@H](C(F)F)S2", "relative_enthalpy_kcal_per_mol": 0.0}
{"isomer": "C[C@@H]([C@@H]1CCSC1)[C@]12CCC[C@H]1C[C@H](C(F)F)S2", "relative_enthalpy_kcal_per_mol": 0.1}
{"isomer": "C[C@@H]([C@@H]1CCSC1)[C@@]12CCC[C@@H]1C[C@H](C(F)F)S2", "relative_enthalpy_kcal_per_mol": 0.7}
{"isomer": "C[C@@H]([C@@H]1CCSC1)[C@]12CCC[C@H]1C[C@@H](C(F)F)S2", "relative_enthalpy_kcal_per_mol": 1.0}